**Geometry (calculated, gas phase, Å, at the energy minimum)**

N#C/C(=N\O)C1(Sc2ncon2)CCCCC1, C10H12N4O2S

Rotational constants (GHz): 0.529, 0.394, 0.304

29
N#C/C(=N\O)C1(Sc2ncon2)CCCCC1
C -0.955 0.225 -1.710
C -0.099 0.295 -0.428
C -2.792 -0.974 -0.476
H 1.243 4.075 1.007
O 3.067 -0.500 2.623
H -1.531 1.154 -1.744
C 1.624 1.749 -1.590
O 1.416 3.530 0.234
C 0.733 1.554 -0.474
H -0.395 0.266 1.709
H -2.580 -0.909 1.673
H -3.441 -1.850 -0.483
N 2.004 -0.129 1.774
N 2.309 1.891 -2.513
N 3.063 -1.968 0.972
H -3.442 -0.095 -0.488
C -1.912 -0.964 -1.720
H -1.346 -1.896 -1.775
C 3.616 -1.576 2.069
C -1.002 0.246 0.807
C 2.060 -1.028 0.827
H -0.308 0.214 -2.588
H -2.522 -0.914 -2.623
S 1.026 -1.154 -0.563
H -1.589 1.168 0.803
H -1.365 -1.877 0.859
C -1.943 -0.952 0.790
H 4.456 -2.016 2.578
N 0.604 2.434 0.448

N#C/C(=N/O)[C@@H]1CN[C@H](CN)C[C@H]1NO, C8H15N5O2

Rotational constants (GHz): 0.811, 0.414, 0.387

30
N#C/C(=N/O)[C@@H]1CN[C@H](CN)C[C@H]1NO
N 0.385 1.302 1.268
H 3.235 0.236 -0.310
C -0.003 -1.103 -0.278
H 3.567 2.313 0.821
H -0.774 -3.642 1.023
H 1.908 -1.630 0.528
C -1.825 -0.229 -2.389
H -0.232 1.626 -0.763
O -1.229 -2.873 0.674
H 0.651 -1.350 1.736
C 2.410 0.943 -0.166
H 2.163 0.479 1.892
C -2.222 -0.160 -1.006
H 3.257 2.729 -0.716
N -0.399 -2.500 -0.440
H 0.723 2.251 1.372
H -1.428 1.945 0.495
H -4.777 0.024 0.488
C -0.613 1.280 0.210
O -3.817 0.012 0.507
C 1.540 0.449 0.993
H -1.028 -2.570 -1.235
N 2.849 2.310 0.107
N -1.408 -0.298 -3.467
C -1.155 -0.144 0.050
H 0.421 -0.835 -1.251
C 1.068 -0.987 0.796
N -3.494 -0.086 -0.833
H -1.608 -0.451 0.990
H 1.839 0.958 -1.095

N#C/C(=N\O)c1cc[nH]c1N[C@@H](C#N)C(=O)[C@H]1CCc2nonc21, C14H11N7O3

Rotational constants (GHz): 0.311, 0.267, 0.179

35
N#C/C(=N\O)c1cc[nH]c1N[C@@H](C#N)C(=O)[C@H]1CCc2nonc21
C -3.266 1.015 -2.085
O 0.774 0.393 -1.986
C 2.102 -0.357 1.830
H -3.441 2.647 -0.644
N -2.585 -0.180 -2.031
C 2.502 0.960 1.255
H -0.905 -1.358 0.468
C -1.996 2.509 1.717
C -3.041 1.686 -0.919
C 2.272 -0.792 -0.526
N 1.560 -2.457 1.349
C 2.968 0.550 -0.172
H -2.557 -0.866 -2.764
C -1.650 1.213 1.180
N 1.776 -0.862 2.978
H 3.282 1.464 1.819
O -0.537 0.928 3.074
N -0.909 0.393 1.851
C -0.009 -1.770 -1.333
H 2.922 -1.453 -1.105
N -2.290 3.561 2.097
C -0.424 -2.116 -2.695
H 1.631 1.616 1.221
H 0.056 0.257 3.439
C 1.969 -1.342 0.830
O 1.434 -2.181 2.696
H -3.849 1.277 -2.949
H 2.734 1.307 -0.915
C -2.164 0.880 -0.129
H 4.045 0.391 -0.167
N -0.772 -2.371 -3.767
C 1.006 -0.611 -1.365
N -1.168 -1.405 -0.511
C -1.902 -0.269 -0.860
H 0.432 -2.657 -0.880

N#C/C(=N/O)c1cccc(CC2CCCCCC2)c1, C16H20N2O

Rotational constants (GHz): 0.737, 0.185, 0.155

39
N#C/C(=N/O)c1cccc(CC2CCCCCC2)c1
C -1.104 -1.420 -1.123
H 1.433 1.957 -0.080
C 0.021 -1.664 -0.344
H 2.068 -0.270 2.920
C -2.465 -1.636 -3.162
H 0.231 2.630 3.707
H -0.593 4.082 1.968
H -1.107 2.633 0.154
C -0.446 2.213 0.912
C 2.005 1.886 2.781
C -1.240 -1.964 -2.407
H -0.288 -3.176 -3.912
H 0.182 0.925 -0.707
H 0.537 -1.806 1.716
H -2.987 -3.717 -5.232
C -3.190 -0.453 -2.757
H -1.084 1.618 1.573
C 0.185 3.367 1.690
H 1.920 -2.662 -0.286
H 1.715 -3.606 -2.556
C 1.407 0.502 2.520
H 2.704 2.155 1.985
H 0.862 3.897 1.014
O -2.404 -3.388 -4.542
C 0.168 -1.050 1.019
H -1.891 -0.793 -0.724
C 0.920 -2.994 -2.154
C -0.211 -2.757 -2.924
N -3.732 0.502 -2.390
H 1.415 3.871 3.362
H -0.812 -0.734 1.386
C 0.594 1.326 0.221
H 2.065 -0.166 0.595
C 0.945 2.974 2.952
H 2.592 1.842 3.700
H 0.476 0.421 3.090
N -3.052 -2.237 -4.141
C 1.124 0.154 1.054
C 1.035 -2.461 -0.877

N#C/C(=N/O)c1nsc(Sc2ccccc2)c1S(N)(=O)=O, C11H8N4O3S3

Rotational constants (GHz): 0.428, 0.210, 0.179

29
N#C/C(=N/O)c1nsc(Sc2ccccc2)c1S(N)(=O)=O
C -0.525 0.737 -2.205
C -0.506 -0.494 3.374
C -1.124 -0.325 0.869
H 1.408 -0.475 -0.821
H 2.113 2.822 -1.813
C 2.089 1.083 -3.077
H -0.223 2.529 -1.057
H 1.880 -0.736 0.805
S -0.098 -1.663 0.335
N 2.039 -0.134 3.074
C 0.027 -0.170 -3.106
C -1.944 0.449 0.067
S -2.819 1.513 1.073
N -2.179 0.990 2.485
H -0.549 -1.028 -3.420
C 1.531 1.987 -2.176
O -2.310 -1.208 4.410
H 1.767 -0.695 -4.238
C -1.298 0.040 2.237
S -2.198 0.495 -1.661
O -0.646 -2.149 -0.883
N -0.947 -1.063 4.435
C 1.334 0.014 -3.547
C 0.917 -0.326 3.285
N 1.366 -1.068 -0.002
H 3.109 1.211 -3.409
H -2.487 -1.675 5.231
C 0.219 1.825 -1.749
O 0.053 -2.489 1.485

N#C/C(=N\O)n1cc(OC(F)(F)F)nn1, C5H2F3N5O2

Rotational constants (GHz): 1.513, 0.292, 0.256

17
N#C/C(=N\O)n1cc(OC(F)(F)F)nn1
N 0.147 -2.122 -3.845
C 0.832 1.830 2.669
N -1.809 -1.309 -1.114
N 0.261 -0.374 -0.822
F -0.245 2.485 2.240
N 2.118 0.573 -0.382
O 1.703 1.573 1.664
C -0.160 -1.663 -2.829
O -2.581 -2.072 -1.958
F 1.458 2.569 3.554
H -0.889 0.169 0.904
F 0.406 0.714 3.257
C 1.252 0.818 0.627
C -0.632 -1.136 -1.583
C 0.045 0.226 0.381
N 1.515 -0.156 -1.268
H -3.422 -2.123 -1.494